# Computed deprotonation enthalpies (gas phase, 298.15 K, ±2 kJ/mol)

## C#Cc1ncccc1-c1ccccc1

ion formed	atom	deprotonation enthalpy (kJ/mol)
[C-]#Cc1ncccc1-c1ccccc1	C	1534

## O=P(O)(O)Oc1ncccc1F

ion formed	atom	deprotonation enthalpy (kJ/mol)
O=P([O-])(O)Oc1ncccc1F	O	1355

## NC(=S)CCl

ion formed	atom	deprotonation enthalpy (kJ/mol)
[NH-]C(=S)CCl	N	1422